**Calculated electron affinities of radicals (isolated molecules, 298.15 K, from a machine-learned potential, ±0.6 kcal/mol)**

| radical | anion | electron affinity (kcal/mol) |
| --- | --- | --- |
| COC(=O)[CH]OC(=O)c1cccc(C)c1 | COC(=O)[CH-]OC(=O)c1cccc(C)c1 | 43.3 |
| COC(=O)[CH]OC(=O)c1cccc(C2CC2)c1 | COC(=O)[CH-]OC(=O)c1cccc(C2CC2)c1 | 44.0 |
| COC(=O)[CH]OC(=O)c1cccc(CO)c1 | COC(=O)[CH-]OC(=O)c1cccc(CO)c1 | 45.1 |
| COC(=O)[CH]OC(=O)c1cccc(C(=O)O)c1 | COC(=O)[CH-]OC(=O)c1cccc(C(=O)O)c1 | 46.6 |
| COC(=O)[CH]OC(=O)c1cccc(C(C)=O)c1 | COC(=O)[CH-]OC(=O)c1cccc(C(C)=O)c1 | 47.7 |
| COC(=O)[CH]OC(=O)c1cccc(C(F)(F)F)c1 | COC(=O)[CH-]OC(=O)c1cccc(C(F)(F)F)c1 | 49.0 |
| COC(=O)[CH]OC(=O)c1cccc(C=O)c1 | COC(=O)[CH-]OC(=O)c1cccc(C=O)c1 | 49.6 |
| COC(=O)[CH]OC(=O)c1cccc(C#N)c1 | COC(=O)[CH-]OC(=O)c1cccc(C#N)c1 | 51.0 |
| [CH2]C(=O)c1cccc(C(=O)OCC(=O)OC)c1 | [CH2-]C(=O)c1cccc(C(=O)OCC(=O)OC)c1 | 53.0 |
| COC(=O)COC(=O)c1cccc(C[O])c1 | COC(=O)COC(=O)c1cccc(C[O-])c1 | 54.9 |
| COC(=O)COC(=O)c1cccc(C([O])=O)c1 | COC(=O)COC(=O)c1cccc(C(=O)[O-])c1 | 88.8 |